**Bonds broken and formed (calculated, gas phase, 298.15 K, bond dissociation enthalpies in kcal/mol, ±0.5 kcal/mol)**

NCCC(O)CCl + OO → O + NCCC(O)(O)CCl
Broken: H-C in NCCC(O)CCl 90.1, O-O in OO 50.1
Formed: H-O in O 118.6, C-O in NCCC(O)(O)CCl 93.6
ΔH = 140.2 - 212.2 = -72.0 kcal/mol

CCCc1nncs1 + CCl → C + ClCCCc1nncs1
Broken: H-C in CCCc1nncs1 101.6, C-Cl in CCl 83.6
Formed: H-C in C 104.7, C-Cl in ClCCCc1nncs1 85.4
ΔH = 185.2 - 190.1 = -4.9 kcal/mol

O=C(CO)C(O)Cl + Br → O=C(C(O)Cl)C(O)Br + [H][H]
Broken: C-H in O=C(CO)C(O)Cl 79.6, Br-H in Br 87.2
Formed: C-Br in O=C(C(O)Cl)C(O)Br 51.9, H-H in [H][H] 104.1
ΔH = 166.8 - 156.0 = 10.8 kcal/mol

CC(CO)CCC(N)=O + N → NN + CC(CO)CCC=O
Broken: N-C in CC(CO)CCC(N)=O 100.9, N-H in N 107.2
Formed: N-N in NN 65.4, C-H in CC(CO)CCC=O 88.9
ΔH = 208.1 - 154.3 = 53.8 kcal/mol